# Reaction thermochemistry (calculated, isolated molecules, 298.15 K, ±3 kJ/mol)

reaction: type; ΔH (kJ/mol); Gibbs energy of reaction (kJ/mol); log10 K
O=C(O)CCc1ccnc([N+](=O)[O-])c1 + O -> O=C(O)CCc1ccncc1 + O[N+](=O)[O-]: reverse of the nitration of the aromatic ring with nitric acid; 122.7; 116.0; -20.3
O=C(O)CCc1ccnc(Cl)c1 + Cl -> O=C(O)CCc1ccncc1 + ClCl: reverse of the chlorination of the aromatic ring; 129.4; 126.7; -22.2
O=C(O)CCc1ccncc1[N+](=O)[O-] + O -> O=C(O)CCc1ccncc1 + O[N+](=O)[O-]: reverse of the nitration of the aromatic ring with nitric acid; 114.2; 106.5; -18.7
O=C(O)CCc1ccncc1Cl + Cl -> O=C(O)CCc1ccncc1 + ClCl: reverse of the chlorination of the aromatic ring; 124.3; 121.0; -21.2
O=C(O)C(Cl)Cc1ccncc1 + Cl -> O=C(O)CCc1ccncc1 + ClCl: reverse of the chlorination of a saturated carbon; 107.3; 104.9; -18.4
CNC(=O)CCc1ccncc1 + O -> O=C(O)CCc1ccncc1 + CN: reverse of the condensation of the acid with methylamine; 30.1; 27.5; -4.8
CCc1ccncc1 + O=C=O -> O=C(O)CCc1ccncc1: reverse of the loss of carbon dioxide; 27.4; 73.8; -12.9
CCC(=O)O + Cc1ccncc1 -> O=C(O)CCc1ccncc1 + C: reverse of the exchange of groups with methane; -9.6; 4.5; -0.8
CC(Cl)OC(F)(F)F + Cl -> CCOC(F)(F)F + ClCl: reverse of the chlorination of a saturated carbon; 120.5; 116.4; -20.4
FC(F)(F)OCCCl + Cl -> CCOC(F)(F)F + ClCl: reverse of the chlorination of a saturated carbon; 107.9; 106.8; -18.7
CC + COC(F)(F)F -> CCOC(F)(F)F + C: reverse of the exchange of groups with methane; -24.7; -21.1; 3.7
CC(=O)OC1CCCC(C(=O)O)O1 + N -> CC(=O)OC1CCCC(C(N)=O)O1 + O: reverse of the hydrolysis of the C(=O)-N bond; -18.8; -19.9; 3.5
CC(=O)O + NC(=O)C1CCCC(O)O1 -> CC(=O)OC1CCCC(C(N)=O)O1 + O: reverse of the hydrolysis of the C(=O)-O bond; -7.7; 2.0; -0.3
NC(=O)C1CCCC(OC(=O)CCl)O1 + Cl -> CC(=O)OC1CCCC(C(N)=O)O1 + ClCl: reverse of the chlorination of a saturated carbon; 91.9; 90.9; -15.9
CC(=O)OC1CC(Cl)CC(C(N)=O)O1 + Cl -> CC(=O)OC1CCCC(C(N)=O)O1 + ClCl: reverse of the chlorination of a saturated carbon; 120.8; 121.8; -21.3
CC + NC(=O)C1CCCC(OC=O)O1 -> CC(=O)OC1CCCC(C(N)=O)O1 + C: reverse of the exchange of groups with methane; -44.3; -43.3; 7.6
OCCc1sc(O)cc1Cl + Cl -> OCCc1ccc(O)s1 + ClCl: reverse of the chlorination of the aromatic ring; 116.9; 114.9; -20.1
OCCc1cc(Cl)c(O)s1 + Cl -> OCCc1ccc(O)s1 + ClCl: reverse of the chlorination of the aromatic ring; 121.5; 118.6; -20.8
Oc1ccc(CC(O)Cl)s1 + Cl -> OCCc1ccc(O)s1 + ClCl: reverse of the chlorination of a saturated carbon; 140.4; 136.4; -23.9
CCc1ccc(O)s1 + CO -> OCCc1ccc(O)s1 + C: reverse of the exchange of groups with methane; -29.7; -20.0; 3.5
C=Cc1ccc(O)s1 + O -> OCCc1ccc(O)s1: reverse of the loss of water; -26.2; 19.9; -3.5
OCC(Cl)c1ccc(O)s1 + Cl -> OCCc1ccc(O)s1 + ClCl: reverse of the chlorination of a saturated carbon; 124.6; 121.6; -21.3
O=[N+]([O-])c1cc(CCO)sc1O + O -> OCCc1ccc(O)s1 + O[N+](=O)[O-]: reverse of the nitration of the aromatic ring with nitric acid; 149.5; 139.9; -24.5
O=[N+]([O-])c1cc(O)sc1CCO + O -> OCCc1ccc(O)s1 + O[N+](=O)[O-]: reverse of the nitration of the aromatic ring with nitric acid; 122.0; 113.2; -19.8
CCCC(C)Br + CCNC=O -> CCCC(Br)C(=O)NCC + C: reverse of the exchange of groups with methane; -30.3; -19.4; 3.4
CCCC(Br)C(=O)O + CCN -> CCCC(Br)C(=O)NCC + O: reverse of the hydrolysis of the C(=O)-N bond; -41.2; -34.6; 6.1
CCNC(=O)C(Br)C(Cl)CC + Cl -> CCCC(Br)C(=O)NCC + ClCl: reverse of the chlorination of a saturated carbon; 118.9; 114.6; -20.1
CCCC + CCNC(=O)CBr -> CCCC(Br)C(=O)NCC + C: reverse of the exchange of groups with methane; -24.9; -15.4; 2.7
CCCC(Cl)C(=O)NCC + Br -> CCCC(Br)C(=O)NCC + Cl: reverse of the exchange of bromine for chlorine; -6.5; -6.5; 1.1
CCC=CC(=O)NCC + Br -> CCCC(Br)C(=O)NCC: reverse of the loss of hydrogen bromide; -63.7; -17.7; 3.1
CCCC(Br)C(=O)NCCCl + Cl -> CCCC(Br)C(=O)NCC + ClCl: reverse of the chlorination of a saturated carbon; 120.3; 115.8; -20.3
CCCC(N)C(=O)NCC + Br -> CCCC(Br)C(=O)NCC + N: reverse of the exchange of bromine for amino; -12.5; -14.3; 2.5
CNC(=O)C(N)C(C)=NO + O -> CNC(=O)C(N)C(C)=O + NO: reverse of the oxime formation; 36.8; 30.8; -5.4
CNC(=O)C(N)C(C)O -> CNC(=O)C(N)C(C)=O + [H][H]: reverse of the hydrogenation of the C=O bond; 62.4; 22.0; -3.9
CN=C(C)C(N)C(=O)NC + O -> CNC(=O)C(N)C(C)=O + CN: reverse of the imine formation with methylamine; 3.3; -1.1; 0.2
CNC(=O)C(N)C(C)(O)OC -> CNC(=O)C(N)C(C)=O + CO: reverse of the addition of methanol to the carbonyl group; 50.6; -8.7; 1.5
CNC(=O)C(N)(Cl)C(C)=O + Cl -> CNC(=O)C(N)C(C)=O + ClCl: reverse of the chlorination of a saturated carbon; 121.2; 116.5; -20.4
CNC(=O)C(N)C(C)(O)C#N -> CNC(=O)C(N)C(C)=O + C#N: reverse of the addition of hydrogen cyanide to the carbonyl group; 55.9; 4.1; -0.7
CC=O + CNC(=O)C(C)N -> CNC(=O)C(N)C(C)=O + C: reverse of the exchange of groups with methane; -43.6; -34.3; 6.0
CC(=O)C(N)C(=O)O + CN -> CNC(=O)C(N)C(C)=O + O: reverse of the hydrolysis of the C(=O)-N bond; -37.5; -35.5; 6.2